## Geometry, calculated (gas phase, Å, at the energy minimum)

21
C6H11NO2Si
O -1.997 2.829 0.639
H 2.696 3.377 0.558
H 0.724 -4.324 -1.481
C 0.246 2.356 1.247
N -0.638 -1.581 -0.391
H 0.584 -0.200 0.512
C -0.417 -0.321 0.127
C -1.341 0.651 0.146
H 0.714 1.516 1.763
C -1.104 1.999 0.684
C 0.331 -2.567 -0.363
H -1.536 -1.794 -0.788
O 1.432 -2.367 0.100
Si 1.425 2.986 -0.079
H 0.097 3.162 1.965
H -2.333 0.491 -0.257
C -0.101 -3.898 -0.918
H 0.830 4.149 -0.759
H -0.982 -3.826 -1.552
H -0.320 -4.563 -0.084
H 1.688 1.922 -1.068
SMILES: CC(=O)N/C=C/C(=O)C[SiH3]